Bonds broken and formed, calculated (isolated molecules, 298.15 K, bond dissociation enthalpies in kJ/mol, ±1.9 kJ/mol):

O=CCC=S + BrBr → S=CCBr + O=CBr
Broken: C-C in O=CCC=S 259.8, Br-Br in BrBr 192.5
Formed: C-Br in S=CCBr 207.2, C-Br in O=CBr 283.1
ΔH = 452.3 - 490.3 = -38.0 kJ/mol

N#Cc1cc(N)no1 + O → Nc1cc(O)on1 + C#N
Broken: C-C in N#Cc1cc(N)no1 560.5, O-H in O 496.4
Formed: C-O in Nc1cc(O)on1 496.8, C-H in C#N 528.3
ΔH = 1056.9 - 1025.1 = 31.8 kJ/mol